Computed reaction energies (gas phase, 298.15 K, machine-learned potential, ±2 kJ/mol)

{"reaction": "COC(=O)CCCO + C → CCCCO + COC=O", "reaction_enthalpy_kj_per_mol": 47, "delta_g_kj_per_mol": 35, "log10_k": -6.2}